Electron affinities of radicals (computed, gas phase, 298.15 K, ±0.5 kcal/mol)

radical: anion; electron affinity (kcal/mol)
[O]Cc1csc(Br)n1: [O-]Cc1csc(Br)n1; 55.9